Conformers (calculated, gas phase, atoms numbered as in the SMILES, hydrogens last, ±0.1 kcal/mol):

CC(C)[C@@H]1CC[C@H]([N+](=O)[O-])CS1:

| conformer | shape | energy above the lowest (kcal/mol) |
| --- | --- | --- |
| 1 | C1-C2-C4-C5 64°; C6-C7-N8-O9 9°; C2 on C4 equatorial; N8 on C7 axial | 0.00 |
| 2 | C1-C2-C4-C5 -178°; C6-C7-N8-O9 10°; C2 on C4 equatorial; N8 on C7 axial | 0.18 |
| 3 | C1-C2-C4-C5 67°; C6-C7-N8-O9 -55° | 2.51 |
| 4 | C1-C2-C4-C5 -173°; C6-C7-N8-O9 -50° | 2.80 |

CCO[C@@H](O)[C@H]1CCCCNCC1:

| conformer | shape | energy above the lowest (kcal/mol) |
| --- | --- | --- |
| 1 | C1-C2-O3-C4 179°; C2-O3-C4-O5 68°; O3-C4-O5-H20 65°; O3-C4-C6-C7 59° | 0.00 |
| 2 | C1-C2-O3-C4 179°; C2-O3-C4-O5 68°; O3-C4-O5-H20 63°; O3-C4-C6-C7 61° | 0.22 |
| 3 | C1-C2-O3-C4 -179°; C2-O3-C4-O5 68°; O3-C4-O5-H20 66°; O3-C4-C6-C7 -60° | 0.45 |
| 4 | C1-C2-O3-C4 85°; C2-O3-C4-O5 69°; O3-C4-O5-H20 62°; O3-C4-C6-C7 169° | 0.64 |
| 5 | C1-C2-O3-C4 -76°; C2-O3-C4-O5 81°; O3-C4-O5-H20 61°; O3-C4-C6-C7 172° | 1.10 |

C[Si](C)(C)CC(=O)c1ccc(/N=C\c2ncccn2)c(C=O)c1:

| conformer | shape | energy above the lowest (kcal/mol) |
| --- | --- | --- |
| 1 | C1-Si2-C5-C6 180°; Si2-C5-C6-O7 87°; C5-C6-C8-C9 178°; C10-C11-N12-C13 76°; N12-C13-C14-N15 20° | 0.00 |
| 2 | C1-Si2-C5-C6 55°; Si2-C5-C6-O7 86°; C5-C6-C8-C9 174°; C10-C11-N12-C13 72°; N12-C13-C14-N15 22° | 0.03 |
| 3 | C1-Si2-C5-C6 117°; Si2-C5-C6-O7 -98°; C5-C6-C8-C9 -172°; C10-C11-N12-C13 76°; N12-C13-C14-N15 20° | 0.28 |
| 4 | C1-Si2-C5-C6 56°; Si2-C5-C6-O7 86°; C5-C6-C8-C9 -17°; C10-C11-N12-C13 72°; N12-C13-C14-N15 -159° | 1.27 |

CCOc1ncc(NC(C)=O)cn1:

| conformer | shape | energy above the lowest (kcal/mol) |
| --- | --- | --- |
| 1 | C1-C2-O3-C4 -180°; C2-O3-C4-N5 0°; C6-C7-N8-C9 -2°; C7-N8-C9-C10 -178° | 0.00 |
| 2 | C1-C2-O3-C4 81°; C2-O3-C4-N5 -179°; C6-C7-N8-C9 -177°; C7-N8-C9-C10 176° | 0.42 |
| 3 | C1-C2-O3-C4 -180°; C2-O3-C4-N5 0°; C6-C7-N8-C9 -179°; C7-N8-C9-C10 178° | 0.51 |
| 4 | C1-C2-O3-C4 81°; C2-O3-C4-N5 -180°; C6-C7-N8-C9 -10°; C7-N8-C9-C10 179° | 1.00 |
| 5 | C1-C2-O3-C4 -81°; C2-O3-C4-N5 179°; C6-C7-N8-C9 5°; C7-N8-C9-C10 176° | 1.00 |